Calculated positions (Å), molecules relaxed and distorted. Atoms in the order of the SMILES, hydrogens last

CO/C=C/[C@@H](C=O)[C@@H]1CO1

2.20 eV higher:
atom  x (Å)  y (Å)  z (Å)
C1    -0.06  -1.58  -2.73
O2    0.99   -1.83  -1.81
C3    1.04   -0.97  -0.62
C4    0.30   -0.08  -0.41
C5    0.52   0.75   0.93
C6    0.96   2.18   0.54
O7    0.46   3.22   0.87
C8    -0.56  0.86   1.80
C9    -1.48  -0.36  2.01
O10   -1.93  0.77   1.21
H11   0.09   -2.23  -3.47
H12   -0.98  -1.65  -2.20
H13   0.06   -0.53  -3.08
H14   1.97   -1.26  -0.06
H15   -0.53  0.24   -1.00
H16   1.38   0.32   1.44
H17   1.80   2.17   -0.20
H18   -0.63  1.55   2.62
H19   -2.18  -0.40  2.80
H20   -1.36  -1.25  1.46

Relaxed:
atom  x (Å)  y (Å)  z (Å)
C1    -0.02  -1.53  -2.69
O2    1.03   -1.83  -1.79
C3    1.11   -1.05  -0.70
C4    0.30   -0.03  -0.36
C5    0.54   0.78   0.88
C6    0.98   2.18   0.50
O7    0.47   3.19   0.89
C8    -0.66  0.83   1.80
C9    -1.55  -0.32  1.97
O10   -1.94  0.80   1.17
H11   0.06   -2.24  -3.50
H12   -0.99  -1.63  -2.21
H13   0.09   -0.51  -3.08
H14   1.94   -1.34  -0.07
H15   -0.54  0.26   -0.97
H16   1.38   0.34   1.43
H17   1.84   2.20   -0.20
H18   -0.59  1.56   2.60
H19   -2.10  -0.43  2.90
H20   -1.35  -1.22  1.42

C=C/C=C(/[SiH3])C(=O)C1CCC1

1.21 eV higher:
atom  x (Å)  y (Å)  z (Å)
C1    -1.33  3.87   1.22
C2    -1.15  2.53   0.70
C3    -0.98  1.41   1.52
C4    -0.72  0.14   1.10
Si5   -0.28  -1.18  2.37
C6    -0.75  -0.23  -0.36
O7    -1.54  0.31   -1.14
C8    0.17   -1.21  -0.89
C9    1.63   -0.86  -0.95
C10   1.78   -1.66  -2.18
C11   0.20   -1.57  -2.30
H12   -1.31  4.00   2.29
H13   -1.46  4.74   0.66
H14   -1.18  2.43   -0.36
H15   -0.86  1.60   2.54
H16   1.07   -1.58  2.19
H17   -1.20  -2.26  2.29
H18   -0.45  -0.46  3.64
H19   0.09   -2.20  -0.16
H20   1.75   0.28   -1.11
H21   2.31   -1.07  -0.13
H22   2.13   -2.66  -1.95
H23   2.32   -1.20  -3.03
H24   -0.13  -0.79  -2.97
H25   -0.27  -2.49  -2.69

Relaxed:
atom  x (Å)  y (Å)  z (Å)
C1    -1.31  3.82   1.23
C2    -1.17  2.61   0.67
C3    -0.90  1.44   1.49
C4    -0.70  0.17   1.07
Si5   -0.28  -1.12  2.34
C6    -0.79  -0.20  -0.38
O7    -1.57  0.33   -1.14
C8    0.17   -1.25  -0.84
C9    1.67   -0.82  -0.93
C10   1.77   -1.64  -2.23
C11   0.23   -1.60  -2.34
H12   -1.23  3.96   2.30
H13   -1.51  4.70   0.63
H14   -1.27  2.48   -0.40
H15   -0.81  1.65   2.55
H16   1.11   -1.60  2.19
H17   -1.17  -2.29  2.21
H18   -0.44  -0.52  3.68
H19   0.08   -2.15  -0.22
H20   1.74   0.25   -1.12
H21   2.32   -1.08  -0.10
H22   2.13   -2.65  -2.03
H23   2.35   -1.22  -3.05
H24   -0.12  -0.76  -2.93
H25   -0.29  -2.50  -2.66

NC[C@@H](O)[C@H](O)CN

6.51 eV higher:
atom  x (Å)  y (Å)  z (Å)
N1    -1.22  -2.29  1.36
C2    -0.75  -1.93  0.17
C3    -0.53  -0.49  0.22
O4    0.48   -0.18  1.38
C5    0.29   0.17   -1.05
O6    1.46   -0.04  -1.05
C7    0.17   1.74   -0.97
N8    0.80   2.38   0.03
H9    -0.97  -2.33  2.17
H10   -2.22  -2.19  1.61
H11   0.20   -2.40  -0.04
H12   -1.27  -2.24  -0.73
H13   -1.31  0.19   0.54
H14   0.60   0.83   1.55
H15   -0.30  -0.17  -1.72
H16   1.93   -0.47  -0.01
H17   -0.86  2.04   -1.01
H18   0.79   2.00   -1.98
H19   0.74   3.29   0.21
H20   1.87   2.26   -0.05

Relaxed:
atom  x (Å)  y (Å)  z (Å)
N1    -1.30  -2.49  1.30
C2    -0.67  -1.89  0.14
C3    -0.44  -0.39  0.24
O4    0.35   -0.16  1.40
C5    0.27   0.18   -0.99
O6    1.63   -0.24  -1.00
C7    0.20   1.70   -1.04
N8    0.86   2.28   0.14
H9    -0.79  -2.23  2.13
H10   -2.23  -2.11  1.42
H11   0.30   -2.37  -0.01
H12   -1.27  -2.09  -0.74
H13   -1.41  0.11   0.35
H14   0.52   0.79   1.42
H15   -0.20  -0.21  -1.89
H16   1.85   -0.42  -0.08
H17   -0.84  2.01   -1.04
H18   0.66   2.04   -1.98
H19   0.66   3.27   0.20
H20   1.86   2.19   0.03

O=C(CCCl)/N=C/c1ccco1

Relaxed:
atom  x (Å)  y (Å)  z (Å)
O1    -1.57  -1.03  2.37
C2    -1.58  -0.93  1.17
C3    -2.84  -1.06  0.33
C4    -2.92  -0.02  -0.76
Cl5   -2.91  1.63   -0.07
N6    -0.41  -0.76  0.39
C7    0.43   0.09   0.85
C8    1.68   0.33   0.19
C9    2.27   -0.18  -0.93
C10   3.52   0.48   -1.06
C11   3.60   1.34   -0.01
O12   2.50   1.27   0.76
H13   -3.70  -1.01  1.00
H14   -2.82  -2.05  -0.13
H15   -3.84  -0.12  -1.33
H16   -2.07  -0.09  -1.43
H17   0.22   0.67   1.75
H18   1.84   -0.93  -1.57
H19   4.26   0.34   -1.83
H20   4.35   2.04   0.31

9.30 eV higher:
atom  x (Å)  y (Å)  z (Å)
O1    -1.47  -1.03  2.39
C2    -1.67  -1.08  1.11
C3    -2.82  -1.17  0.24
C4    -2.91  0.01   -0.97
Cl5   -2.90  1.54   -0.14
N6    -0.40  -0.76  0.40
C7    0.50   0.13   0.87
C8    1.78   0.26   0.12
C9    2.22   -0.16  -0.94
C10   3.56   0.34   -0.92
C11   3.66   1.45   -0.21
O12   2.51   1.56   0.75
H13   -3.68  -0.84  0.97
H14   -2.86  -2.00  -0.03
H15   -3.71  -0.14  -1.23
H16   -2.08  -0.02  -1.38
H17   0.32   0.77   1.74
H18   1.88   -0.76  -1.66
H19   4.28   0.20   -2.00
H20   4.21   2.00   0.27

CC(=O)C(O)(O)CCC#N

Relaxed:
atom  x (Å)  y (Å)  z (Å)
C1    1.23   2.18   0.05
C2    0.30   1.51   -0.91
O3    0.15   1.87   -2.06
C4    -0.55  0.32   -0.40
O5    -1.29  -0.18  -1.46
O6    -1.40  0.82   0.61
C7    0.31   -0.76  0.22
C8    -0.55  -1.97  0.60
C9    0.26   -3.02  1.21
N10   0.93   -3.84  1.69
H11   2.09   1.53   0.21
H12   0.74   2.33   1.00
H13   1.57   3.12   -0.37
H14   -1.11  0.41   -2.21
H15   -2.19  1.15   0.17
H16   1.07   -1.06  -0.49
H17   0.80   -0.37  1.11
H18   -1.32  -1.67  1.31
H19   -1.05  -2.37  -0.28

4.44 eV higher:
atom  x (Å)  y (Å)  z (Å)
C1    1.40   2.23   0.18
C2    0.34   1.64   -0.86
O3    0.08   1.89   -2.11
C4    -0.50  0.19   -0.43
O5    -1.30  -0.13  -1.41
O6    -1.53  0.90   0.61
C7    0.25   -0.77  0.15
C8    -0.58  -2.04  0.58
C9    0.39   -3.04  1.16
N10   0.86   -3.84  1.73
H11   2.11   1.50   0.12
H12   0.83   2.32   0.98
H13   1.57   3.20   -0.29
H14   -1.04  0.39   -2.23
H15   -2.17  1.06   0.17
H16   1.05   -1.09  -0.54
H17   0.73   -0.46  1.19
H18   -1.43  -1.68  1.25
H19   -1.05  -2.48  -0.33

NC(=O)/C=C\C=C\C1CCC1

Relaxed:
atom  x (Å)  y (Å)  z (Å)
N1    -1.80  3.77   -2.92
C2    -1.38  2.83   -2.02
O3    -1.68  2.90   -0.84
C4    -0.54  1.77   -2.62
C5    0.00   0.72   -1.96
C6    -0.13  0.41   -0.55
C7    0.46   -0.67  -0.03
C8    0.38   -1.07  1.40
C9    1.70   -1.35  2.16
C10   0.97   -2.50  2.90
C11   -0.05  -2.52  1.75
H12   -1.65  3.67   -3.90
H13   -2.44  4.48   -2.59
H14   -0.34  1.85   -3.69
H15   0.59   0.03   -2.54
H16   -0.71  1.08   0.06
H17   1.04   -1.33  -0.68
H18   -0.22  -0.35  1.96
H19   2.46   -1.75  1.48
H20   2.13   -0.54  2.75
H21   1.53   -3.41  3.11
H22   0.52   -2.14  3.83
H23   0.26   -3.21  0.96
H24   -1.10  -2.69  1.98

6.64 eV higher:
atom  x (Å)  y (Å)  z (Å)
N1    -1.85  3.80   -2.94
C2    -1.36  2.76   -2.12
O3    -1.65  2.83   -0.89
C4    -0.59  1.90   -2.52
C5    0.07   0.78   -1.88
C6    -0.24  0.41   -0.48
C7    0.43   -0.64  0.17
C8    0.39   -1.11  1.34
C9    1.77   -1.32  2.32
C10   0.94   -2.39  2.95
C11   -0.07  -2.45  1.80
H12   -1.67  3.68   -3.92
H13   -2.33  4.37   -2.57
H14   -0.48  1.96   -3.64
H15   0.55   0.11   -2.46
H16   -0.76  1.06   0.07
H17   1.07   -1.38  -0.55
H18   -0.19  -0.23  1.92
H19   2.51   -1.63  1.42
H20   2.06   -0.44  2.73
H21   1.51   -3.31  3.17
H22   0.57   -2.22  3.79
H23   0.24   -3.14  0.99
H24   -1.14  -2.63  1.98